Calculated geometry of C#C[C@H]1CC[C@H](C(C)=O)[C@@](CCOC)(Oc2cnncn2)S1, C15H19N3O3S (isolated molecules, Å, at the energy minimum)

Rotational constants (GHz): 0.373, 0.247, 0.180

41
C#C[C@H]1CC[C@H](C(C)=O)[C@@](CCOC)(Oc2cnncn2)S1 C15H19N3O3S
C -3.16 1.51 2.20
C -3.01 0.49 1.56
C -2.84 -0.74 0.80
C -3.02 -0.53 -0.70
C -1.93 0.36 -1.29
C -0.52 -0.26 -1.21
C -0.45 -1.42 -2.20
C -0.05 -1.04 -3.60
O -0.72 -2.56 -1.90
C -0.08 -0.58 0.22
C 1.24 -1.36 0.29
C 2.47 -0.57 -0.11
O 2.45 -0.30 -1.49
C 3.60 0.41 -1.89
O 0.05 0.77 0.77
C 0.34 1.01 2.04
C 0.07 2.32 2.50
N 0.32 2.69 3.73
N 0.84 1.78 4.58
C 1.09 0.58 4.10
N 0.87 0.12 2.85
S -1.26 -1.57 1.18
H -3.30 2.39 2.77
H -3.58 -1.47 1.15
H -3.99 -0.07 -0.87
H -3.02 -1.51 -1.19
H -1.92 1.31 -0.76
H -2.16 0.58 -2.33
H 0.18 0.49 -1.57
H -0.25 -1.86 -4.28
H 1.02 -0.82 -3.58
H -0.56 -0.13 -3.93
H 1.14 -2.24 -0.35
H 1.39 -1.70 1.31
H 3.36 -1.17 0.13
H 2.54 0.36 0.46
H 3.52 0.59 -2.96
H 3.67 1.37 -1.37
H 4.51 -0.17 -1.69
H -0.36 3.06 1.83
H 1.52 -0.13 4.80